**Tautomeric equilibria (calculated, isolated molecules, 298.15 K, ±1.7 kJ/mol)**

{"tautomer_a": "CCCOC(=O)C(N)O", "tautomer_b": "CCCOC(O)=C(N)O", "delta_h_a_to_b_kj_per_mol": 112, "delta_g_a_to_b_kj_per_mol": 110}
{"tautomer_a": "CCCOC(=O)C(N)O", "tautomer_b": "CCCOC(O)C(N)=O", "delta_h_a_to_b_kj_per_mol": -9, "delta_g_a_to_b_kj_per_mol": -9}
{"tautomer_a": "CCCOC(=O)C(N)O", "tautomer_b": "CCCOC(O)C(=N)O", "delta_h_a_to_b_kj_per_mol": 54, "delta_g_a_to_b_kj_per_mol": 54}
{"tautomer_a": "CCCOC(=O)C(N)S", "tautomer_b": "CCCOC(O)=C(N)S", "delta_h_a_to_b_kj_per_mol": 91, "delta_g_a_to_b_kj_per_mol": 93}
{"tautomer_a": "CCCOC(=O)C(N)S", "tautomer_b": "CCCOC(O)C(=N)S", "delta_h_a_to_b_kj_per_mol": 73, "delta_g_a_to_b_kj_per_mol": 76}
{"tautomer_a": "CCCOC(=O)C(N)S", "tautomer_b": "CCCOC(O)C(N)=S", "delta_h_a_to_b_kj_per_mol": 30, "delta_g_a_to_b_kj_per_mol": 33}
{"tautomer_a": "CCOC(=O)C(N)Br", "tautomer_b": "CCOC(O)=C(N)Br", "delta_h_a_to_b_kj_per_mol": 126, "delta_g_a_to_b_kj_per_mol": 124}
{"tautomer_a": "CCOC(=O)C(N)Br", "tautomer_b": "CCOC(O)C(=N)Br", "delta_h_a_to_b_kj_per_mol": 90, "delta_g_a_to_b_kj_per_mol": 89}
{"tautomer_a": "CCOC(=O)C(N)C#N", "tautomer_b": "CCOC(O)=C(N)C#N", "delta_h_a_to_b_kj_per_mol": 59, "delta_g_a_to_b_kj_per_mol": 61}
{"tautomer_a": "CCOC(=O)C(N)C#N", "tautomer_b": "CCOC(O)C(=N)C#N", "delta_h_a_to_b_kj_per_mol": 85, "delta_g_a_to_b_kj_per_mol": 84}
{"tautomer_a": "CCOC(=O)C(N)CC", "tautomer_b": "CCOC(O)=C(N)CC", "delta_h_a_to_b_kj_per_mol": 107, "delta_g_a_to_b_kj_per_mol": 105}
{"tautomer_a": "CCOC(=O)C(N)CC", "tautomer_b": "CCOC(O)C(=N)CC", "delta_h_a_to_b_kj_per_mol": 82, "delta_g_a_to_b_kj_per_mol": 85}
{"tautomer_a": "CCOC(=O)C(N)CC", "tautomer_b": "CC=C(N)C(O)OCC", "delta_h_a_to_b_kj_per_mol": 90, "delta_g_a_to_b_kj_per_mol": 90}
{"tautomer_a": "CCOC(=O)C(N)CO", "tautomer_b": "CCOC(O)C(N)C=O", "delta_h_a_to_b_kj_per_mol": 66, "delta_g_a_to_b_kj_per_mol": 65}
{"tautomer_a": "CCOC(=O)C(N)CO", "tautomer_b": "CCOC(O)C(=N)CO", "delta_h_a_to_b_kj_per_mol": 85, "delta_g_a_to_b_kj_per_mol": 83}
{"tautomer_a": "CCOC(=O)C(N)CO", "tautomer_b": "CCOC(O)=C(N)CO", "delta_h_a_to_b_kj_per_mol": 100, "delta_g_a_to_b_kj_per_mol": 98}
{"tautomer_a": "CCOC(=O)C(N)CO", "tautomer_b": "CCOC(O)C(N)=CO", "delta_h_a_to_b_kj_per_mol": 91, "delta_g_a_to_b_kj_per_mol": 90}
{"tautomer_a": "CCOC(=O)C(N)N", "tautomer_b": "CCOC(O)C(=N)N", "delta_h_a_to_b_kj_per_mol": 33, "delta_g_a_to_b_kj_per_mol": 35}
{"tautomer_a": "CCOC(=O)C(N)N", "tautomer_b": "CCOC(O)=C(N)N", "delta_h_a_to_b_kj_per_mol": 96, "delta_g_a_to_b_kj_per_mol": 97}
{"tautomer_a": "CCOC(=O)C(N)O", "tautomer_b": "CCOC(O)=C(N)O", "delta_h_a_to_b_kj_per_mol": 112, "delta_g_a_to_b_kj_per_mol": 110}
{"tautomer_a": "CCOC(=O)C(N)O", "tautomer_b": "CCOC(O)C(N)=O", "delta_h_a_to_b_kj_per_mol": -9, "delta_g_a_to_b_kj_per_mol": -9}
{"tautomer_a": "CCOC(=O)C(N)O", "tautomer_b": "CCOC(O)C(=N)O", "delta_h_a_to_b_kj_per_mol": 50, "delta_g_a_to_b_kj_per_mol": 53}